## Computed reaction energies (isolated molecules, 298.15 K, ±4 kJ/mol)

| reaction | type | ΔH (kJ/mol) | ΔG (kJ/mol) |
| --- | --- | --- | --- |
| CC(=O)Nc1c(Cl)cccc1C(=O)NC1CCCC(S(N)(=O)=O)C1 + water (O) -> acetic acid (CC(=O)O) + Nc1c(Cl)cccc1C(=O)NC1CCCC(S(N)(=O)=O)C1 | hydrolysis of the C(=O)-N bond | -11 | -22 |
| CC(=O)Nc1c(P(C)C)cccc1C(F)(F)F + nitric acid (O[N+](=O)[O-]) -> CC(=O)Nc1c(C(F)(F)F)ccc([N+](=O)[O-])c1P(C)C + water (O) | nitration of the aromatic ring with nitric acid | -94 | -87 |
| CC(=O)Nc1c(P(C)C)cccc1C(F)(F)F + chlorine (ClCl) -> CC(=O)Nc1c(C(F)(F)F)ccc(Cl)c1P(C)C + hydrogen chloride (Cl) | chlorination of the aromatic ring | -105 | -103 |